# Vibrations, calculated (isolated molecules, harmonic)

## CO[C@@H]1C(=O)OC[C@H]1Cc1ccccc1, C12H14O3

Frequencies (harmonic, cm-1): 29, 57, 64, 95, 116, 159, 187, 210, 223, 245, 303, 349, 414, 424, 464, 486, 528, 569, 625, 629, 656, 717, 722, 772, 812, 864, 873, 919, 928, 940, 992, 1008, 1013, 1020, 1045, 1053, 1061, 1076, 1115, 1130, 1174, 1183, 1188, 1197, 1200, 1224, 1237, 1247, 1258, 1271, 1328, 1344, 1350, 1366, 1382, 1397, 1436, 1482, 1488, 1492, 1496, 1527, 1532, 1534, 1632, 1654, 1853, 2968, 3009, 3040, 3050, 3064, 3094, 3104, 3136, 3155, 3166, 3166, 3187, 3196, 3208
Zero-point energy: 633.5 kJ/mol
Entropy at 298.15 K (vibrations below 60 cm^-1 counted as 60): 483.9 J/(mol K)
Rotational constants (GHz): 1.010, 0.407, 0.352

## CO[C@@H]1C(=O)OC[C@H]1[S@](C)=O, C6H10O4S

Frequencies (harmonic, cm-1): 37, 74, 100, 146, 158, 199, 202, 213, 247, 267, 316, 360, 419, 456, 524, 577, 641, 703, 723, 798, 898, 941, 960, 970, 1011, 1072, 1093, 1110, 1111, 1176, 1179, 1188, 1205, 1238, 1262, 1302, 1324, 1341, 1394, 1421, 1453, 1465, 1483, 1497, 1528, 1528, 1857, 2975, 3019, 3051, 3065, 3086, 3113, 3148, 3154, 3158, 3172
Zero-point energy: 431.3 kJ/mol
Entropy at 298.15 K (vibrations below 60 cm^-1 counted as 60): 445.8 J/(mol K)
Rotational constants (GHz): 1.421, 0.805, 0.588

## CO[C@@H]1C(=O)OC[C@@H]1[SiH3], C5H10O3Si

Frequencies (harmonic, cm-1): 63, 101, 124, 168, 171, 188, 212, 268, 344, 391, 496, 529, 648, 687, 720, 736, 827, 896, 936, 944, 958, 972, 976, 1045, 1062, 1092, 1153, 1190, 1198, 1221, 1233, 1269, 1298, 1326, 1364, 1410, 1483, 1500, 1521, 1528, 1838, 2245, 2264, 2280, 3020, 3049, 3060, 3069, 3100, 3141, 3155
Zero-point energy: 385.6 kJ/mol
Entropy at 298.15 K (vibrations below 60 cm^-1 counted as 60): 410.6 J/(mol K)
Rotational constants (GHz): 2.012, 1.174, 0.823

## CO[C@@H]1C(=O)OC[C@H]1[SiH3], C5H10O3Si

Frequencies (harmonic, cm-1): 63, 98, 108, 137, 171, 197, 216, 271, 333, 419, 468, 517, 622, 656, 666, 723, 835, 898, 940, 949, 963, 964, 1016, 1047, 1085, 1108, 1180, 1186, 1190, 1209, 1241, 1263, 1298, 1337, 1382, 1410, 1482, 1496, 1526, 1530, 1850, 2244, 2254, 2279, 2948, 3014, 3041, 3051, 3108, 3140, 3158
Zero-point energy: 384.5 kJ/mol
Entropy at 298.15 K (vibrations below 60 cm^-1 counted as 60): 414.4 J/(mol K)
Rotational constants (GHz): 1.847, 1.172, 0.754

## CO[C@@H]1COC(=O)[C@H]1C(N)=O, C6H9NO4

Frequencies (harmonic, cm-1): 44, 57, 98, 151, 191, 201, 242, 274, 354, 406, 444, 487, 529, 568, 595, 628, 673, 701, 732, 906, 930, 973, 1015, 1086, 1098, 1126, 1152, 1163, 1187, 1212, 1221, 1232, 1249, 1272, 1347, 1381, 1388, 1430, 1489, 1501, 1508, 1529, 1632, 1767, 1822, 3030, 3046, 3055, 3088, 3098, 3153, 3159, 3542, 3697
Zero-point energy: 417.9 kJ/mol
Entropy at 298.15 K (vibrations below 60 cm^-1 counted as 60): 424.9 J/(mol K)
Rotational constants (GHz): 1.387, 1.131, 0.679

## CO[C@@H]1COC(=O)[C@@H]1NC(C)=O, C7H11NO4

Frequencies (harmonic, cm-1): 29, 47, 75, 86, 104, 139, 175, 214, 238, 257, 329, 345, 420, 432, 525, 541, 612, 633, 683, 747, 805, 848, 886, 950, 996, 1016, 1032, 1062, 1074, 1105, 1157, 1183, 1189, 1220, 1230, 1248, 1256, 1301, 1324, 1373, 1399, 1409, 1422, 1481, 1485, 1494, 1504, 1511, 1517, 1557, 1738, 1855, 3008, 3024, 3061, 3068, 3070, 3087, 3145, 3148, 3151, 3154, 3639
Zero-point energy: 489.4 kJ/mol
Entropy at 298.15 K (vibrations below 60 cm^-1 counted as 60): 465.5 J/(mol K)
Rotational constants (GHz): 1.265, 0.770, 0.570